Isomers of C15H20N2O2S (calculated, isolated molecules, 298.15 K, machine-learned potential, ±0.04 eV):

isomer                                                                          relative enthalpy (eV)
O=[N+]([O-])[C@@H]1CC[C@@H]2C[C@@H]3CC[C@H](C#C[C@@H]4N[C@@H]4S)[C@@H]3[C@H]21  5.513
CS(=O)(=O)/C(=N/CN[C@@H]1C[C@H]2CC[C@H]21)c1ccccc1                              3.120
O=Cc1nccc(CCC[C@@]23CCS[C@@H]2CCCO3)n1                                          0.787
O=C(Oc1ccncn1)[C@@H]1CC[C@@H]2CCCS[C@H]2CC1                                     0.000